Tautomeric equilibria, computed (gas phase, 298.15 K, machine-learned potential, ±0.4 kcal/mol)

tautomer A	tautomer B	ΔH (A to B) (kcal/mol)	ΔG (A to B) (kcal/mol)	B at equilibrium (%)
NS(=O)(=O)c1cnc[nH]1	NS(=O)(=O)c1c[nH]cn1	-1.6	-1.3	89